**Tautomeric equilibria (calculated, isolated molecules, 298.15 K, from a machine-learned potential, ±0.8 kcal/mol)**

| tautomer A | tautomer B | ΔH (A to B) (kcal/mol) | ΔG (A to B) (kcal/mol) |
| --- | --- | --- | --- |
| CC(C)(C)C(N=C(O)c1ccccc1)C(C)(C)C | CC(C)(C)C(NC(=O)c1ccccc1)C(C)(C)C | -12.9 | -12.9 |
| CC(C)(C)C(N=C(O)c1ccccc1)C(F)(F)F | CC(C)(C)C(NC(=O)c1ccccc1)C(F)(F)F | -13.5 | -13.8 |